**Computed acidities (isolated molecules, 298.15 K, from a machine-learned potential, ±0.02 eV)**

CC(=O)C1NC(=O)C1CC#N

{"ion_formed": "CC(=O)C1[N-]C(=O)C1CC#N", "atom": "N", "deprotonation_enthalpy_ev": 14.736}
{"ion_formed": "[CH2-]C(=O)C1NC(=O)C1CC#N", "atom": "C", "deprotonation_enthalpy_ev": 15.016}
{"ion_formed": "CC(=O)[C-]1NC(=O)C1CC#N", "atom": "C", "deprotonation_enthalpy_ev": 15.310}
{"ion_formed": "CC(=O)C1NC(=O)[C-]1CC#N", "atom": "C", "deprotonation_enthalpy_ev": 15.314}
{"ion_formed": "CC(=O)C1NC(=O)C1[CH-]C#N", "atom": "C", "deprotonation_enthalpy_ev": 15.414}

OCCc1c[nH]cn1

{"ion_formed": "OCCc1c[n-]cn1", "atom": "N", "deprotonation_enthalpy_ev": 14.826}
{"ion_formed": "[O-]CCc1c[nH]cn1", "atom": "O", "deprotonation_enthalpy_ev": 16.304}

O=C(O)N(c1ccc(F)cc1)C1CO1

{"ion_formed": "O=C([O-])N(c1ccc(F)cc1)C1CO1", "atom": "O", "deprotonation_enthalpy_ev": 14.372}